# Computed bond lengths and angles (isolated molecules, atoms numbered as in the SMILES, hydrogens last)

## O=CN(CCCl)CB(O)O

bond	length (Å)
O1=C2	1.226
C2-N3	1.344
N3-C4	1.446
C4-C5	1.518
C5-Cl6	1.781
N3-C7	1.470
C7-B8	1.595
B8-O9	1.348
B8-O10	1.364

angle	value (degrees)
O1-C2-N3	124.7
C2-N3-C4	120.2
C2-N3-C7	120.2
C4-N3-C7	118.5
N3-C4-C5	113.4
C4-C5-Cl6	110.9
N3-C7-B8	115.0
C7-B8-O9	123.4
C7-B8-O10	116.4
O9-B8-O10	120.3

## Clc1nnoc1Cl

bond	length (Å)
Cl1-C2	1.688
C2:N3	1.369
N3:N4	1.256
N4:O5	1.440
O5:C6	1.327
C6-Cl7	1.678
C6:C2	1.357

angle	value (degrees)
Cl1-C2-N3	123.6
Cl1-C2-C6	129.5
N3-C2-C6	106.9
C2-N3-N4	110.4
N3-N4-O5	108.3
N4-O5-C6	105.5
O5-C6-Cl7	119.5
O5-C6-C2	109.0
Cl7-C6-C2	131.5

## C=CCC(C)=O

bond	length (Å)
C1=C2	1.332
C2-C3	1.501
C3-C4	1.521
C4-C5	1.505
C4=O6	1.210

angle	value (degrees)
C1-C2-C3	124.3
C2-C3-C4	109.3
C3-C4-C5	116.4
C3-C4-O6	121.1
C5-C4-O6	122.5